## Reaction enthalpies from bond strengths (calculated, gas phase, 298.15 K, bond dissociation enthalpies in kcal/mol, from a machine-learned potential, ±0.5 kcal/mol)

COC(=O)C(C)CCC(N)=O + chlorine (ClCl) -> COC(=O)Cl + CC(Cl)CCC(N)=O
Broken: C-C in COC(=O)C(C)CCC(N)=O 94.6, Cl-Cl in chlorine (ClCl) 57.8
Formed: C-Cl in COC(=O)Cl 86.0, C-Cl in CC(Cl)CCC(N)=O 87.3
ΔH = 152.4 - 173.3 = -20.9 kcal/mol

CSCC(=O)N(C)CN + bromine (BrBr) -> CSCC(=O)N(C)CBr + NBr
Broken: C-N in CSCC(=O)N(C)CN 82.5, Br-Br in bromine (BrBr) 46.0
Formed: C-Br in CSCC(=O)N(C)CBr 65.8, N-Br in NBr 52.1
ΔH = 128.5 - 117.9 = 10.6 kcal/mol